# Calculated reaction thermochemistry (gas phase, 298.15 K, machine-learned potential, ±0.7 kcal/mol)

reaction	type	reaction enthalpy (kcal/mol)
SCC=CCC1CC1 + chlorine, ClCl → SCC=CC(Cl)C1CC1 + hydrogen chloride, Cl	chlorination of a saturated carbon	-30.9
SCC=CCC1CC1 + water, O → OC(CCS)CC1CC1	addition of water to the C=C bond	-10.1
C=CCOC(=O)NCS(C)(=O)=O + chlorine, ClCl → C=CCOC(=O)NC(Cl)S(C)(=O)=O + hydrogen chloride, Cl	chlorination of a saturated carbon	-23.8
C=CCOC(=O)NCS(C)(=O)=O + hydrogen chloride, Cl → CC(Cl)COC(=O)NCS(C)(=O)=O	addition of hydrogen chloride to the C=C bond	-17.9